## Bonds broken and formed, calculated (isolated molecules, 298.15 K, bond dissociation enthalpies in kJ/mol, ±2 kJ/mol)

CSCOc1cccc(S(C)(=O)=O)c1 + [H][H] → CSCO + CS(=O)(=O)c1ccccc1
Broken: O-C in CSCOc1cccc(S(C)(=O)=O)c1 422.1, H-H in [H][H] 435.4
Formed: O-H in CSCO 437.5, C-H in CS(=O)(=O)c1ccccc1 473.7
ΔH = 857.5 - 911.2 = -53.7 kJ/mol

COCCC(O)([SiH3])C#N + Cl → COCCCl + N#CC(O)[SiH3]
Broken: C-C in COCCC(O)([SiH3])C#N 324.5, Cl-H in Cl 431.1
Formed: C-Cl in COCCCl 354.7, C-H in N#CC(O)[SiH3] 343.6
ΔH = 755.6 - 698.3 = 57.3 kJ/mol